# Conformers of C[Si](C)(C)c1c2cc(O)ccc2cn1CBr (calculated, isolated molecules, atoms numbered as in the SMILES, hydrogens last, machine-learned potential, ±0.4 kJ/mol)

conformer: shape, energy above the lowest (kJ/mol)
1: C1-Si2-C5-C6 168°; C7-C8-O9-H27 0°; C13-N14-C15-Br16 94°, 0.0
2: C1-Si2-C5-C6 42°; C7-C8-O9-H27 -1°; C13-N14-C15-Br16 96°, 0.2
3: C1-Si2-C5-C6 55°; C7-C8-O9-H27 179°; C13-N14-C15-Br16 91°, 2.3
4: C1-Si2-C5-C6 170°; C7-C8-O9-H27 179°; C13-N14-C15-Br16 93°, 2.5
5: C1-Si2-C5-C6 -7°; C7-C8-O9-H27 179°; C13-N14-C15-Br16 80°, 3.6